Conformers, computed (gas phase, atoms numbered as in the SMILES, hydrogens last, ±0.004 eV)

NNc1ccccc1[C@@H](O)O[C@H]1CN[C@H](C=O)NC1

conformer: shape | relative energy (eV)
- 1: H20-N1-N2-C3 -80°; N1-N2-C3-C4 15°; C7-C8-C9-O10 -120°; C8-C9-O10-H28 52°; C8-C9-O11-C12 169°; O11 on C12 equatorial; C16 on C15 equatorial; hydrogen bond N2-H···O10 2.13 Å | 0.000
- 2: H20-N1-N2-C3 -148°; N1-N2-C3-C4 13°; C7-C8-C9-O10 -120°; C8-C9-O10-H28 53°; C8-C9-O11-C12 158°; O11 on C12 equatorial; C16 on C15 equatorial; hydrogen bond N2-H···O10 2.11 Å | 0.033
- 3: H20-N1-N2-C3 38°; N1-N2-C3-C4 13°; C7-C8-C9-O10 116°; C8-C9-O10-H28 47°; C8-C9-O11-C12 72°; O11 on C12 equatorial; C16 on C15 equatorial; hydrogen bond N2-H···O11 2.11 Å | 0.066
- 4: H20-N1-N2-C3 39°; N1-N2-C3-C4 13°; C7-C8-C9-O10 115°; C8-C9-O10-H28 48°; C8-C9-O11-C12 166°; O11 on C12 equatorial; C16 on C15 equatorial; hydrogen bond N2-H···O11 2.10 Å | 0.105
- 5: H20-N1-N2-C3 79°; N1-N2-C3-C4 -14°; C7-C8-C9-O10 -1°; C8-C9-O10-H28 -127°; C8-C9-O11-C12 175°; O11 on C12 equatorial; C16 on C15 equatorial; hydrogen bond N2-H···O11 2.10 Å | 0.115

O=C(CBr)NCc1ccc(C(F)(F)F)cc1

- 1: O1-C2-C3-Br4 -179°; O1-C2-N5-C6 -2°; C2-N5-C6-C7 -92°; N5-C6-C7-C8 -111°; C9-C10-C11-F12 131° | 0.000
- 2: O1-C2-C3-Br4 179°; O1-C2-N5-C6 2°; C2-N5-C6-C7 92°; N5-C6-C7-C8 109°; C9-C10-C11-F12 145° | 0.000
- 3: O1-C2-C3-Br4 174°; O1-C2-N5-C6 -2°; C2-N5-C6-C7 -94°; N5-C6-C7-C8 -111°; C9-C10-C11-F12 96° | 0.001
- 4: O1-C2-C3-Br4 -180°; O1-C2-N5-C6 3°; C2-N5-C6-C7 90°; N5-C6-C7-C8 98°; C9-C10-C11-F12 86° | 0.002
- 5: O1-C2-C3-Br4 -177°; O1-C2-N5-C6 2°; C2-N5-C6-C7 93°; N5-C6-C7-C8 111°; C9-C10-C11-F12 -54° | 0.003

S[C@@H]1CCC=C1Cc1ccccc1

- 1: H14-S1-C2-C3 65°; C5-C6-C7-C8 125°; C6-C7-C8-C9 105° | 0.000
- 2: H14-S1-C2-C3 -165°; C5-C6-C7-C8 120°; C6-C7-C8-C9 123° | 0.026
- 3: H14-S1-C2-C3 -76°; C5-C6-C7-C8 3°; C6-C7-C8-C9 88° | 0.046
- 4: H14-S1-C2-C3 177°; C5-C6-C7-C8 124°; C6-C7-C8-C9 111° | 0.050

CC(=O)NC(=O)C(=O)C(F)(F)F

- 1: C1-C2-N4-C5 -1°; C2-N4-C5-O6 0°; N4-C5-C7-O8 -2°; C5-C7-C9-F10 -179° | 0.000
- 2: C1-C2-N4-C5 -179°; C2-N4-C5-O6 -173°; N4-C5-C7-O8 94°; C5-C7-C9-F10 24° | 0.114
- 3: C1-C2-N4-C5 -179°; C2-N4-C5-O6 1°; N4-C5-C7-O8 0°; C5-C7-C9-F10 -179° | 0.188